Calculated conformers (isolated molecules, atoms numbered as in the SMILES, hydrogens last, machine-learned potential, ±0.1 kcal/mol):

O=C(N[C@@H](c1ccco1)c1[nH]cc2c1CC2)c1ccccn1

conformer  shape                                                                                                                        relative energy (kcal/mol)
1          O1-C2-N3-C4 -1°; C2-N3-C4-C5 159°; N3-C4-C5-C6 -126°; N3-C4-C10-N11 67°; O1-C2-C17-C18 -2°; hydrogen bond N11-H···O1 2.10 Å  0.00
2          O1-C2-N3-C4 3°; C2-N3-C4-C5 157°; N3-C4-C5-C6 83°; N3-C4-C10-N11 62°; O1-C2-C17-C18 -1°; hydrogen bond N11-H···O1 2.03 Å     0.57
3          O1-C2-N3-C4 1°; C2-N3-C4-C5 155°; N3-C4-C5-C6 144°; N3-C4-C10-N11 74°; O1-C2-C17-C18 0°; hydrogen bond N11-H···O1 2.11 Å     0.80
4          O1-C2-N3-C4 -1°; C2-N3-C4-C5 161°; N3-C4-C5-C6 19°; N3-C4-C10-N11 68°; O1-C2-C17-C18 -2°; hydrogen bond N11-H···O1 2.11 Å    1.17

O=C(N[C@@]1(B(O)O)C[C@@H]1F)c1ccc2ccccc2c1

conformer  shape                                                                                                                    relative energy (kcal/mol)
1          O1-C2-N3-C4 -2°; C2-N3-C4-B5 62°; N3-C4-B5-O6 138°; C4-B5-O6-H22 175°; C4-B5-O7-H23 -7°; hydrogen bond O7-H···O1 1.82 Å  0.00
2          O1-C2-N3-C4 11°; C2-N3-C4-B5 57°; N3-C4-B5-O6 29°; C4-B5-O6-H22 -178°; C4-B5-O7-H23 10°                                  1.69
3          O1-C2-N3-C4 13°; C2-N3-C4-B5 62°; N3-C4-B5-O6 25°; C4-B5-O6-H22 -178°; C4-B5-O7-H23 10°                                  2.11
4          O1-C2-N3-C4 -7°; C2-N3-C4-B5 -58°; N3-C4-B5-O6 155°; C4-B5-O6-H22 176°; C4-B5-O7-H23 176°                                6.11
5          O1-C2-N3-C4 -8°; C2-N3-C4-B5 -56°; N3-C4-B5-O6 154°; C4-B5-O6-H22 177°; C4-B5-O7-H23 176°                                6.32

O=C(N[C@@]1(B(O)O)C[C@H]1F)c1ccc2ccccc2c1

conformer  shape                                                                                                                      relative energy (kcal/mol)
1          O1-C2-N3-C4 7°; C2-N3-C4-B5 -53°; N3-C4-B5-O6 -153°; C4-B5-O6-H22 -175°; C4-B5-O7-H23 9°; hydrogen bond O7-H···O1 1.75 Å   0.00
2          O1-C2-N3-C4 -10°; C2-N3-C4-B5 57°; N3-C4-B5-O6 -30°; C4-B5-O6-H22 -10°; C4-B5-O7-H23 174°; hydrogen bond O6-H···O1 1.76 Å  1.74
3          O1-C2-N3-C4 10°; C2-N3-C4-B5 -66°; N3-C4-B5-O6 47°; C4-B5-O6-H22 2°; C4-B5-O7-H23 10°; hydrogen bond O6-H···O1 1.79 Å      4.99
4          O1-C2-N3-C4 7°; C2-N3-C4-B5 -66°; N3-C4-B5-O6 49°; C4-B5-O6-H22 2°; C4-B5-O7-H23 10°; hydrogen bond O6-H···O1 1.79 Å       5.42
5          O1-C2-N3-C4 -11°; C2-N3-C4-B5 58°; N3-C4-B5-O6 41°; C4-B5-O6-H22 -7°; C4-B5-O7-H23 17°                                     9.56

O=C(N[C@@]1(B(O)O)C[C@@H]2[C@@H](Br)[C@@](F)(Cl)O[C@@H]2C1)c1ccccc1

conformer  shape                                                                                                                        relative energy (kcal/mol)
1          O1-C2-N3-C4 -5°; C2-N3-C4-B5 69°; N3-C4-B5-O6 117°; C4-B5-O6-H25 -179°; C4-B5-O7-H26 5°; hydrogen bond O7-H···O1 1.80 Å      0.00
2          O1-C2-N3-C4 -6°; C2-N3-C4-B5 -41°; N3-C4-B5-O6 136°; C4-B5-O6-H25 -17°; C4-B5-O7-H26 -179°                                   4.08
3          O1-C2-N3-C4 4°; C2-N3-C4-B5 171°; N3-C4-B5-O6 -177°; C4-B5-O6-H25 -179°; C4-B5-O7-H26 179°; hydrogen bond N3-H···O7 2.13 Å   7.42
4          O1-C2-N3-C4 2°; C2-N3-C4-B5 172°; N3-C4-B5-O6 -179°; C4-B5-O6-H25 -180°; C4-B5-O7-H26 -180°; hydrogen bond N3-H···O7 2.12 Å  7.45
5          O1-C2-N3-C4 6°; C2-N3-C4-B5 -52°; N3-C4-B5-O6 142°; C4-B5-O6-H25 -16°; C4-B5-O7-H26 11°                                      8.04

O=C(N[C@@]1(B(O)O)C[C@@H]2[C@H](C1)O[C@@](F)(Cl)[C@@H]2Br)c1ccccc1

conformer  shape                                                                                      relative energy (kcal/mol)
1          O1-C2-N3-C4 -13°; C2-N3-C4-B5 50°; N3-C4-B5-O6 47°; C4-B5-O6-H25 -17°; C4-B5-O7-H26 -175°  0.00
2          O1-C2-N3-C4 -11°; C2-N3-C4-B5 47°; N3-C4-B5-O6 -140°; C4-B5-O6-H25 24°; C4-B5-O7-H26 -14°  4.24

O=C(N[C@@]1(Br)CNCN1)[C@H]1CCNCOCC1

conformer  shape                                                                                  relative energy (kcal/mol)
1          O1-C2-N3-C4 17°; C2-N3-C4-Br5 73°; O1-C2-C10-C11 -89°; hydrogen bond N9-H···O1 2.16 Å  0.00
2          O1-C2-N3-C4 12°; C2-N3-C4-Br5 -174°; O1-C2-C10-C11 -90°                                1.06
3          O1-C2-N3-C4 -4°; C2-N3-C4-Br5 177°; O1-C2-C10-C11 133°                                 1.20